# Bonds broken and formed, calculated (gas phase, 298.15 K, bond dissociation enthalpies in kJ/mol, ±2 kJ/mol)

COC(=O)c1ccnc(CN)n1 + O -> COC(=O)c1ccnc(O)n1 + CN: ΔH 13.4 kJ/mol
  broken: C-C in COC(=O)c1ccnc(CN)n1 399.3, O-H in O 496.4
  formed: C-O in COC(=O)c1ccnc(O)n1 494.5, C-H in CN 387.8